**Conformers of CC(C)(C)C1([N+](=O)[O-])CCOCC1, computed (isolated molecules, atoms numbered as in the SMILES, hydrogens last, ±0.004 eV)**

conformer: shape, relative energy (eV)
1: C1-C2-C5-N6 -180°; C2-C5-N6-O7 -89°; C2 on C5 equatorial; N6 on C5 axial, 0.000
2: C1-C2-C5-N6 75°; C2-C5-N6-O7 -81°, 0.197
3: C1-C2-C5-N6 72°; C2-C5-N6-O7 -84°, 0.254